**Computed isomers (isolated molecules, 298.15 K)**

C11H14FNO4 (±3 kJ/mol)

| isomer | ΔH relative to the lowest isomer listed (kJ/mol) |
| --- | --- |
| COC(CCF)(OC)c1ccc([N+](=O)[O-])cc1 | 0.0 |
| COC(CF)(Cc1ccc([N+](=O)[O-])cc1)OC | 1.0 |

C6H11Cl (±1.4 kJ/mol)

| isomer | ΔH relative to the lowest isomer listed (kJ/mol) |
| --- | --- |
| C[C@H](Cl)C1CCC1 | 76.2 |
| C[C@H]1CCC[C@H]1Cl | 0.0 |

C14H20N2O2S (±1.2 kJ/mol)

| isomer | ΔH relative to the lowest isomer listed (kJ/mol) |
| --- | --- |
| Cc1ccc(C)c(NC(=O)N[C@H]2C[C@@H](CO)CS2)c1 | 4.7 |
| Cc1ccc(C)c(NC(=O)N[C@H]2C[C@H](CO)CS2)c1 | 0.0 |

C6H9FO (±1.5 kJ/mol)

| isomer | ΔH relative to the lowest isomer listed (kJ/mol) |
| --- | --- |
| OC/C=C/[C@H]1C[C@H]1F | 139.0 |
| O[C@H]1C=CCC[C@@H]1F | 0.0 |